Computed torsional energies of OC1=CCC1 (gas phase, the rest relaxed at each angle, atoms numbered as in the SMILES, hydrogens last, from a machine-learned potential, ±0.4 kJ/mol)

H6-O1-C2-C3 angle (degrees): relative energy (kJ/mol)
- 0: 0
- 30: 4
- 60: 13
- 90: 17
- 120: 13
- 150: 6
- 180: 3
- 210: 6
- 240: 13
- 270: 17
- 300: 13
- 330: 4